**Bonds broken and formed (computed, isolated molecules, 298.15 K, bond dissociation enthalpies in kcal/mol, from a machine-learned potential, ±0.6 kcal/mol)**

COc1ccc(C(CC(C)=O)(OC)OC)cc1 + ammonia, N → COc1ccc(N)cc1 + COC(CC(C)=O)OC: ΔH 9.5 kcal/mol
  broken: C-C in COc1ccc(C(CC(C)=O)(OC)OC)cc1 100.3, N-H in ammonia, N 107.2
  formed: C-N in COc1ccc(N)cc1 103.2, C-H in COC(CC(C)=O)OC 94.8

CCCC#CCC(N)=O + ammonia, N → CCCN + C#CCC(N)=O: ΔH 13.7 kcal/mol
  broken: C-C in CCCC#CCC(N)=O 125.5, N-H in ammonia, N 107.2
  formed: C-N in CCCN 85.4, C-H in C#CCC(N)=O 133.6